Computed acidities (gas phase, 298.15 K, machine-learned potential, ±2 kJ/mol):

Nc1ccc(C2C3C=CC=CC32)cc1:

ion formed                    atom  deprotonation enthalpy (kJ/mol)
[NH-]c1ccc(C2C3C=CC=CC32)cc1  N     1526.1

O=C(O)C1C2C=CC=CC21:

ion formed              atom  deprotonation enthalpy (kJ/mol)
O=C([O-])C1C2C=CC=CC21  O     1428.2
O=C(O)[C-]1C2C=CC=CC12  C     1579.9

O=CC1C2C=CC=CC12:

ion formed           atom  deprotonation enthalpy (kJ/mol)
O=C[C-]1C2C=CC=CC12  C     1564.8

C#CCC1C=CC=C1:

ion formed        atom  deprotonation enthalpy (kJ/mol)
[C-]#CCC1C=CC=C1  C     1580.4